## Bond dissociation enthalpy by substituent (calculated, gas phase, 298.15 K, ±2 kJ/mol)

substituent	molecule	product	bond dissociation enthalpy (kJ/mol)
aminomethyl	CC(C)C(N)C(=O)NCCN	CC(C)[CH]N + NCCN[C]=O	343.9
dimethylamino	CC(C)C(N)C(=O)NCN(C)C	CC(C)[CH]N + CN(C)CN[C]=O	345.8
methyl	CCNC(=O)C(N)C(C)C	CCN[C]=O + CC(C)[CH]N	347.5
amino	CC(C)C(N)C(=O)NCN	CC(C)[CH]N + NCN[C]=O	348.1
isopropenyl	C=C(C)CNC(=O)C(N)C(C)C	C=C(C)CN[C]=O + CC(C)[CH]N	348.2
isopropyl	CC(C)CNC(=O)C(N)C(C)C	CC(C)CN[C]=O + CC(C)[CH]N	348.5
methoxycarbonyl	COC(=O)CNC(=O)C(N)C(C)C	COC(=O)CN[C]=O + CC(C)[CH]N	348.7
acetoxy	CC(=O)OCNC(=O)C(N)C(C)C	CC(=O)OCN[C]=O + CC(C)[CH]N	349.7
ethynyl	C#CCNC(=O)C(N)C(C)C	C#CCN[C]=O + CC(C)[CH]N	349.7
carboxy	CC(C)C(N)C(=O)NCC(=O)O	CC(C)[CH]N + O=[C]NCC(=O)O	351.7
mercapto	CC(C)C(N)C(=O)NCS	CC(C)[CH]N + O=[C]NCS	354.0
methylsulfonyl	CC(C)C(N)C(=O)NCS(C)(=O)=O	CC(C)[CH]N + CS(=O)(=O)CN[C]=O	358.2

substituent	molecule	product	bond dissociation enthalpy (kJ/mol)
2-thienyl	NC(S)Cc1cccs1	NC(S)[CH]c1cccs1 + [H]	361.7
4-fluorophenyl	NC(S)Cc1ccc(F)cc1	NC(S)[CH]c1ccc(F)cc1 + [H]	372.6
ethynyl	C#CCC(N)S	C#C[CH]C(N)S + [H]	376.6
carboxy	NC(S)CC(=O)O	NC(S)[CH]C(=O)O + [H]	399.1
benzyl	NC(S)CCc1ccccc1	NC(S)[CH]Cc1ccccc1 + [H]	413.5
H	CC(N)S	[CH2]C(N)S + [H]	424.6

substituent	molecule	product	bond dissociation enthalpy (kJ/mol)
isopropyl	CC(C)C1CSCS1	CC(C)C1CS[CH]S1 + [H]	361.2
2-hydroxyethyl	OCCC1CSCS1	OCCC1CS[CH]S1 + [H]	361.4
4-methylphenyl	Cc1ccc(C2CSCS2)cc1	Cc1ccc(C2CS[CH]S2)cc1 + [H]	361.7
cyclobutyl	C1CC(C2CSCS2)C1	[CH]1SCC(C2CCC2)S1 + [H]	361.9
trimethylsilyl	C[Si](C)(C)C1CSCS1	C[Si](C)(C)C1CS[CH]S1 + [H]	362.0
mercapto	SC1CSCS1	SC1CS[CH]S1 + [H]	362.2
2-thienyl	c1csc(C2CSCS2)c1	[CH]1SCC(c2cccs2)S1 + [H]	363.4
4-nitrophenyl	O=[N+]([O-])c1ccc(C2CSCS2)cc1	O=[N+]([O-])c1ccc(C2CS[CH]S2)cc1 + [H]	364.2
acetyl	CC(=O)C1CSCS1	CC(=O)C1CS[CH]S1 + [H]	365.1
phenoxy	c1ccc(OC2CSCS2)cc1	[CH]1SCC(Oc2ccccc2)S1 + [H]	365.3
methoxy	COC1CSCS1	COC1CS[CH]S1 + [H]	365.8
isopropenyl	C=C(C)C1CSCS1	C=C(C)C1CS[CH]S1 + [H]	366.4